One bond to hydrogen stretched or pressed, calculated positions (Å) and forces (eV/Å, ±0.009). Atoms in the order of the SMILES, hydrogens last

molecule,bond,relaxed length (Å),length (Å),"force on H, away from its neighbour (eV/Å)",energy above the relaxed shape (eV)
C#CCCCB(O)O,O8–H17,0.959,0.883,5.216,0.182
C=CC[C@H]1C=C1OC(C)=O,C5–H17,1.071,1.392,-4.998,1.086

## C#CCCCB(O)O

17
positions, forces
C -1.409 -3.544 0.586 0.001 0.006 -0.001
C -0.638 -2.715 0.174 0.006 0.013 -0.011
C 0.271 -1.677 -0.307 0.021 -0.004 0.003
C -0.182 -0.270 0.085 -0.013 0.012 -0.013
C 0.771 0.809 -0.417 -0.044 -0.006 0.025
B 0.380 2.290 -0.047 0.043 -0.157 -0.036
O -0.727 2.631 0.680 0.023 0.012 -0.019
O 1.189 3.299 -0.471 1.625 -4.594 -1.418
H -2.082 -4.282 0.943 -0.011 -0.015 0.008
H 1.271 -1.860 0.093 -0.003 -0.001 -0.003
H 0.352 -1.742 -1.393 -0.003 -0.004 0.002
H -0.269 -0.229 1.174 0.004 0.000 0.001
H -1.186 -0.110 -0.317 0.005 0.002 0.005
H 0.868 0.744 -1.505 0.000 0.006 0.001
H 1.778 0.621 -0.033 0.013 0.003 0.001
H -1.251 1.875 0.945 0.007 0.007 -0.002
H 0.889 4.089 -0.215 -1.673 4.722 1.457

## C=CC[C@H]1C=C1OC(C)=O

20
positions, forces
C 3.648 -0.887 -0.619 -0.002 -0.009 0.026
C 2.320 -0.836 -0.528 0.015 -0.002 0.002
C 1.434 -0.058 -1.451 0.007 0.004 -0.020
C 0.665 1.020 -0.710 0.135 0.083 -0.181
C -0.730 1.473 -1.171 -2.328 2.529 -3.362
C -0.652 0.753 -0.104 -0.435 -0.013 0.079
O -1.222 0.107 0.934 0.071 -0.017 0.019
C -2.597 0.199 1.024 -0.009 0.020 -0.016
C -3.075 -0.572 2.212 -0.006 -0.015 0.000
O -3.260 0.814 0.246 -0.003 -0.012 0.006
H 4.175 -0.363 -1.405 0.007 0.010 -0.011
H 4.242 -1.451 0.087 -0.010 0.002 -0.011
H 1.823 -1.369 0.276 -0.005 -0.005 0.007
H 0.713 -0.725 -1.930 -0.003 0.005 0.001
H 2.039 0.395 -2.241 -0.019 -0.001 0.024
H 1.310 1.759 -0.234 0.009 -0.001 0.009
H -1.459 2.190 -2.116 2.569 -2.587 3.419
H -2.768 -1.612 2.120 -0.007 0.010 0.002
H -2.619 -0.171 3.114 0.003 0.001 0.006
H -4.155 -0.502 2.274 0.012 -0.003 0.000